**Bond dissociation enthalpies (computed, isolated molecules, 298.15 K, some bonds left out, from a machine-learned potential, ±2 kJ/mol)**

CP(C)C12CCCC(OC(F)(F)F)C1NSC2:

bond	radicals formed	bond dissociation enthalpy (kJ/mol)
C-P	C[P]C + FC(F)(F)OC1CCC[C]2CSNC21	277
N-H	CP(C)C12CCCC(OC(F)(F)F)C1[N]SC2 + [H] (hydrogen atom)	323
C-H	CP(C)C12[CH]SNC1C(OC(F)(F)F)CCC2 + [H] (hydrogen atom)	370
C-H	CP(C)C12CCCC(OC(F)(F)F)[C]1NSC2 + [H] (hydrogen atom)	390
C-H	[CH2]P(C)C12CCCC(OC(F)(F)F)C1NSC2 + [H] (hydrogen atom)	404
C-H	CP(C)C12[CH]CCC(OC(F)(F)F)C1NSC2 + [H] (hydrogen atom)	408
C-H	CP(C)C12C[CH]CC(OC(F)(F)F)C1NSC2 + [H] (hydrogen atom)	414
C-O	CP(C)C12CCC[CH]C1NSC2 + [O]C(F)(F)F	414
C-H	CP(C)C12CC[CH]C(OC(F)(F)F)C1NSC2 + [H] (hydrogen atom)	418
C-H	CP(C)C12CCC[C](OC(F)(F)F)C1NSC2 + [H] (hydrogen atom)	418
C-F	CP(C)C12CCCC(O[C](F)F)C1NSC2 + [F] (fluorine atom)	537

CP(C)C1CC(C=O)S1:

bond	radicals formed	bond dissociation enthalpy (kJ/mol)
C-P	C[P]C + O=CC1C[CH]S1	291
C-P	[CH3] (methyl radical) + C[P]C1CC(C=O)S1	316
C-C	CP(C)C1C[CH]S1 + [CH]=O (formyl radical)	325
C-H	CP(C)C1C[C](C=O)S1 + [H] (hydrogen atom)	340
C-H	CP(C)[C]1CC(C=O)S1 + [H] (hydrogen atom)	379
C-H	CP(C)C1CC([C]=O)S1 + [H] (hydrogen atom)	379
C-H	[CH2]P(C)C1CC(C=O)S1 + [H] (hydrogen atom)	409
C-H	CP(C)C1[CH]C(C=O)S1 + [H] (hydrogen atom)	415

CP(C)C1CC(CN)CCC1NO:

bond	radicals formed	bond dissociation enthalpy (kJ/mol)
N-O	CP(C)C1CC(CN)CCC1[NH] + [OH] (hydroxyl radical)	268
C-N	CP(C)C1[CH]CCC(CN)C1 + [NH]O	294
C-P	C[P]C + NCC1C[CH]C(NO)CC1	298
C-P	[CH3] (methyl radical) + C[P]C1CC(CN)CCC1NO	311
O-H	CP(C)C1CC(CN)CCC1N[O] + [H] (hydrogen atom)	312
C-C	CP(C)C1C[CH]CCC1NO + [CH2]N	340
N-H	CP(C)C1CC(CN)CCC1[N]O + [H] (hydrogen atom)	341
C-N	[CH2]C1CCC(NO)C(P(C)C)C1 + [NH2] (amino radical)	357
C-H	CP(C)C1CC(CN)CC[C]1NO + [H] (hydrogen atom)	386
C-H	CP(C)C1CC([CH]N)CCC1NO + [H] (hydrogen atom)	395
C-H	CP(C)[C]1CC(CN)CCC1NO + [H] (hydrogen atom)	396
C-H	CP(C)C1C[C](CN)CCC1NO + [H] (hydrogen atom)	408
C-H	[CH2]P(C)C1CC(CN)CCC1NO + [H] (hydrogen atom)	409
C-H	CP(C)C1CC(CN)C[CH]C1NO + [H] (hydrogen atom)	413
C-H	CP(C)C1[CH]C(CN)CCC1NO + [H] (hydrogen atom)	413
C-H	CP(C)C1CC(CN)[CH]CC1NO + [H] (hydrogen atom)	414
N-H	CP(C)C1CC(C[NH])CCC1NO + [H] (hydrogen atom)	418

CP(C)C1CC(Cc2coc(Br)c2)Cc2scnc21:

bond	radicals formed	bond dissociation enthalpy (kJ/mol)
C-P	C[P]C + Brc1cc(CC2C[CH]c3ncsc3C2)co1	258
C-P	[CH3] (methyl radical) + C[P]C1CC(Cc2coc(Br)c2)Cc2scnc21	312
C-C	CP(C)C1C[CH]Cc2scnc21 + [CH2]c1coc(Br)c1	331
C-H	CP(C)C1CC(Cc2coc(Br)c2)[CH]c2scnc21 + [H] (hydrogen atom)	356
C-H	CP(C)[C]1CC(Cc2coc(Br)c2)Cc2scnc21 + [H] (hydrogen atom)	359
C-Br	CP(C)C1CC(Cc2c[c]oc2)Cc2scnc21 + [Br] (bromine atom)	360
C-H	CP(C)C1CC([CH]c2coc(Br)c2)Cc2scnc21 + [H] (hydrogen atom)	375
C-H	CP(C)C1C[C](Cc2coc(Br)c2)Cc2scnc21 + [H] (hydrogen atom)	403
C-H	CP(C)C1[CH]C(Cc2coc(Br)c2)Cc2scnc21 + [H] (hydrogen atom)	408
C-H	[CH2]P(C)C1CC(Cc2coc(Br)c2)Cc2scnc21 + [H] (hydrogen atom)	413
C-H	CP(C)C1CC(Cc2coc(Br)c2)Cc2s[c]nc21 + [H] (hydrogen atom)	464
C-C	[CH2]C1Cc2scnc2C(P(C)C)C1 + Brc1c[c]co1	469
C-H	CP(C)C1CC(Cc2[c]oc(Br)c2)Cc2scnc21 + [H] (hydrogen atom)	504
C-H	CP(C)C1CC(Cc2[c]c(Br)oc2)Cc2scnc21 + [H] (hydrogen atom)	507

CP(C)C1CC(Cl)(OC(F)(F)F)CO1:

bond	radicals formed	bond dissociation enthalpy (kJ/mol)
C-P	C[P]C + FC(F)(F)OC1(Cl)C[CH]OC1	285
C-P	[CH3] (methyl radical) + C[P]C1CC(Cl)(OC(F)(F)F)CO1	317
C-Cl	CP(C)C1C[C](OC(F)(F)F)CO1 + [Cl] (chlorine atom)	341
C-H	CP(C)[C]1CC(Cl)(OC(F)(F)F)CO1 + [H] (hydrogen atom)	377
C-H	CP(C)C1CC(Cl)(OC(F)(F)F)[CH]O1 + [H] (hydrogen atom)	386
C-O	CP(C)C1C[C](Cl)CO1 + [O]C(F)(F)F	391
C-O	CP(C)C1CC([O])(Cl)CO1 + F[C](F)F	404
C-H	CP(C)C1[CH]C(Cl)(OC(F)(F)F)CO1 + [H] (hydrogen atom)	408
C-H	[CH2]P(C)C1CC(Cl)(OC(F)(F)F)CO1 + [H] (hydrogen atom)	412
C-F	CP(C)C1CC(Cl)(O[C](F)F)CO1 + [F] (fluorine atom)	528

CP(C)C1CC1(C)S:

bond	radicals formed	bond dissociation enthalpy (kJ/mol)
C-P	[CH3] (methyl radical) + C[P]C1CC1(C)S	312
C-S	C[C]1CC1P(C)C + [SH] (sulfanyl radical)	338
C-P	C[P]C + CC1(S)[CH]C1	343
S-H	CP(C)C1CC1(C)[S] + [H] (hydrogen atom)	351
C-C	CP(C)C1C[C]1S + [CH3] (methyl radical)	382
C-H	[CH2]P(C)C1CC1(C)S + [H] (hydrogen atom)	409
C-H	[CH2]C1(S)CC1P(C)C + [H] (hydrogen atom)	415
C-H	CP(C)[C]1CC1(C)S + [H] (hydrogen atom)	418
C-H	CP(C)C1[CH]C1(C)S + [H] (hydrogen atom)	451